Tautomeric equilibria (computed, isolated molecules, 298.15 K, ±1.7 kJ/mol)

tautomer A,tautomer B,ΔH (A to B) (kJ/mol),ΔG (A to B) (kJ/mol)
O=[N+]([O-])C1CCCOC1,[O-][N+](O)=C1CCCOC1,53,51
O=[N+]([O-])C1CCCSC1,[O-][N+](O)=C1CCCSC1,51,50
O=[N+]([O-])C1CCNCS1,[O-][N+](O)=C1CCNCS1,36,35